## Bonds broken and formed (calculated, gas phase, 298.15 K, bond dissociation enthalpies in kJ/mol, ±2 kJ/mol)

COc1cc(CN)ccn1 + CCl -> COC + NCc1ccnc(Cl)c1: ΔH 47.5 kJ/mol
  broken: O-C in COc1cc(CN)ccn1 436.7, C-Cl in CCl 349.7
  formed: O-C in COC 349.5, C-Cl in NCc1ccnc(Cl)c1 389.4

COc1cc(Cc2ccccc2)ccn1 + O -> COc1cc(O)ccn1 + Cc1ccccc1: ΔH 30.0 kJ/mol
  broken: C-C in COc1cc(Cc2ccccc2)ccn1 380.9, O-H in O 496.4
  formed: C-O in COc1cc(O)ccn1 472.6, C-H in Cc1ccccc1 374.7